Proton affinities of c1cc2c(cn1)NCN2 (calculated, isolated molecules, 298.15 K, ±2 kJ/mol):

ion formed: atom, proton affinity (kJ/mol)
- c1cc2c(c[nH+]1)NCN2: N, 1003.4
- c1cc2c(cn1)[NH2+]CN2: N, 883.1
- c1cc2c(cn1)NC[NH2+]2: N, 871.3